One bond to hydrogen stretched or pressed: calculated positions (Å) and forces (eV/Å, ±0.009); atoms in the order of the SMILES, hydrogens last

molecule	bond	relaxed length (Å)	length (Å)	force on H, away from its neighbour (eV/Å)	energy above the relaxed shape (eV)
CS(=O)(=O)[C@H]1C=CCC[C@@H]1Br	C10–H22	1.085	1.303	-4.013	0.536
CC(=O)CCC[C@H](Cl)CC#N	C1–H14	1.090	1.417	-4.503	0.995

# CS(=O)(=O)[C@H]1C=CCC[C@@H]1Br

atom x y z Fx Fy Fz
C1 0.869 -2.832 0.438 -0.006 -0.024 -0.027
S2 0.057 -1.731 -0.678 -0.037 -0.005 -0.055
O3 -1.094 -2.407 -1.207 0.041 -0.047 0.013
O4 1.042 -1.198 -1.575 -0.001 -0.006 0.004
C5 -0.561 -0.415 0.403 -0.172 -0.110 -0.091
C6 0.537 0.252 1.170 0.024 0.082 -0.010
C7 0.928 1.507 0.937 -0.010 -0.010 -0.002
C8 0.329 2.385 -0.117 -0.016 -0.007 0.064
C9 -0.494 1.595 -1.125 -0.100 -0.075 -0.150
C10 -1.369 0.550 -0.461 -2.063 -1.734 -2.364
Br11 -2.705 1.418 0.685 0.029 -0.038 -0.048
H12 1.747 -2.348 0.853 0.017 0.016 0.009
H13 1.158 -3.688 -0.168 0.002 0.016 0.008
H14 0.171 -3.141 1.211 -0.012 -0.007 0.012
H15 -1.235 -0.952 1.074 0.011 0.016 -0.020
H16 0.996 -0.313 1.970 -0.009 -0.009 -0.002
H17 1.699 1.935 1.564 0.005 -0.003 0.002
H18 1.121 2.929 -0.634 -0.007 -0.013 -0.012
H19 -0.294 3.138 0.373 0.011 0.004 0.005
H20 0.177 1.056 -1.798 -0.006 -0.004 0.001
H21 -1.112 2.260 -1.726 0.015 -0.006 0.013
H22 -2.084 -0.108 -1.329 2.285 1.964 2.652

# CC(=O)CCC[C@H](Cl)CC#N

atom x y z Fx Fy Fz
C1 2.777 -0.998 -1.482 1.905 -2.640 1.582
C2 1.421 -0.923 -0.832 0.184 -0.245 0.272
O3 0.402 -1.093 -1.466 0.035 0.012 -0.102
C4 1.408 -0.651 0.657 -0.014 -0.006 0.014
C5 0.030 -0.516 1.294 0.027 0.071 -0.011
C6 -0.577 0.887 1.218 -0.001 -0.029 0.018
C7 -1.065 1.315 -0.157 0.005 0.026 -0.014
Cl8 -1.596 3.029 -0.059 0.000 -0.003 0.000
C9 -2.208 0.470 -0.710 -0.011 -0.030 0.034
C10 -3.309 0.323 0.242 0.043 0.012 -0.049
N11 -4.158 0.190 1.015 -0.035 -0.005 0.033
H12 3.318 -0.064 -1.328 0.180 -0.198 0.139
H13 2.669 -1.193 -2.543 0.140 -0.244 0.031
H14 3.542 -2.027 -0.879 -2.427 3.276 -1.912
H15 2.019 0.237 0.845 0.005 0.004 0.008
H16 1.959 -1.478 1.116 -0.010 0.014 -0.021
H17 0.122 -0.762 2.352 0.001 -0.006 0.004
H18 -0.644 -1.255 0.864 -0.022 -0.026 -0.011
H19 0.158 1.617 1.560 0.003 0.002 -0.006
H20 -1.423 0.950 1.904 -0.008 0.001 -0.001
H21 -0.263 1.307 -0.890 -0.001 -0.003 0.001
H22 -1.818 -0.517 -0.956 -0.001 0.005 -0.001
H23 -2.589 0.917 -1.626 -0.002 0.010 -0.010